Geometry (calculated, isolated molecules, Å, at the energy minimum):

NCC(CN)N=O, C3H9N3O:

Rotational constants (GHz): 3.705, 2.166, 1.604

16
NCC(CN)N=O
H -1.856 -0.432 -1.351
H -1.443 0.274 1.436
H 0.556 1.501 0.811
N 1.100 -0.456 1.239
H 1.968 0.980 -0.103
N -1.889 0.443 0.543
H 1.577 -0.151 2.076
H 1.664 -1.193 0.837
H -0.162 1.239 -1.416
O 1.761 -1.031 -1.606
C -1.218 -0.361 -0.471
H -2.850 0.144 0.637
C 0.089 0.324 -0.874
N 0.692 -0.558 -1.913
H -0.992 -1.376 -0.136
C 1.002 0.654 0.292

NC[C@H](CO)N=O, C3H8N2O2:

Rotational constants (GHz): 3.759, 1.917, 1.386

15
NC[C@H](CO)N=O
O -1.935 -0.352 0.765
H 0.763 -2.518 -0.378
H 0.645 -0.508 -1.518
H 0.416 0.820 1.228
H -1.425 -1.156 0.593
O 1.274 2.684 0.130
C 0.171 0.714 0.169
H -1.787 1.599 0.277
H 0.828 -1.823 1.087
C -1.346 0.651 -0.027
N 0.652 1.912 -0.561
H 1.973 -0.326 -0.375
N 0.437 -1.727 0.158
C 0.893 -0.477 -0.457
H -1.559 0.508 -1.091

NC[C@H](C[N+](=O)[O-])N=O, C3H7N3O3:

Rotational constants (GHz): 2.444, 1.224, 0.992

16
NC[C@H](C[N+](=O)[O-])N=O
H 0.829 1.600 1.442
H 1.612 0.134 0.891
H -0.610 -0.358 1.687
N -1.571 1.174 0.712
O -2.288 1.169 -0.261
N 1.166 1.489 -0.604
C 0.831 0.854 0.648
C -0.745 -0.888 -0.405
H 0.474 2.161 -0.902
N 0.348 -1.895 -0.331
C -0.527 0.120 0.708
H 1.314 0.815 -1.342
O 0.264 -2.747 0.539
O 1.277 -1.775 -1.118
H -0.693 -0.431 -1.385
H -1.682 -1.422 -0.279

NC[C@H](Cc1ccc(C(F)(F)F)cc1)N=O, C10H11F3N2O:

Rotational constants (GHz): 1.347, 0.214, 0.199

27
NC[C@H](Cc1ccc(C(F)(F)F)cc1)N=O
C 1.746 -0.110 -0.607
C 0.453 1.701 -1.882
H 0.749 -0.346 -2.516
H 0.549 3.539 -1.002
C -2.805 -1.530 2.680
N 1.132 2.718 -1.085
F -2.409 -2.114 3.821
H -1.450 0.805 2.665
F -3.536 -0.463 3.026
N 2.524 0.757 -2.725
H -0.493 1.456 -1.398
H 0.514 1.402 1.272
C -1.641 -1.154 1.814
C 0.577 -0.483 0.261
C -1.048 0.095 1.957
H 0.372 -2.450 -0.574
H 2.354 0.646 -0.114
O 2.874 -0.124 -3.472
H -1.592 -3.045 0.800
C 1.284 0.430 -1.966
H 1.983 3.007 -1.551
F -3.625 -2.393 2.070
C -1.130 -2.074 0.905
H 0.221 2.023 -2.903
H 2.369 -0.987 -0.790
C 0.056 0.427 1.181
C -0.027 -1.734 0.134

NC[C@H](S)N=O, C2H6N2OS:

Rotational constants (GHz): 3.225, 2.584, 1.669

12
NC[C@H](S)N=O
H 1.612 -0.799 1.618
H -1.803 -0.050 -0.677
S 0.047 -0.694 -2.023
H -0.719 0.115 1.533
C -0.197 -0.434 0.742
H 1.527 0.653 0.877
H -0.469 -1.485 0.829
N 1.253 -0.318 0.807
C -0.724 0.078 -0.591
H 1.243 -0.812 -1.426
O -1.357 2.207 -1.020
N -0.415 1.540 -0.670

NCC[C@H](N=O)Oc1ccccc1, C9H12N2O2:

Rotational constants (GHz): 1.227, 0.558, 0.425

25
NCC[C@H](N=O)Oc1ccccc1
H 1.067 -2.809 -0.867
H 1.623 1.993 0.118
C 1.264 1.058 2.006
C 1.271 2.284 1.107
O 0.924 -0.493 0.240
C -0.586 -2.674 -2.257
N -0.087 2.811 0.963
C 0.032 -0.953 -0.707
C 0.385 -0.037 1.439
H 1.981 3.012 1.510
H -0.402 3.210 1.838
H -2.294 -2.254 -3.490
C -1.849 -0.629 -2.158
H -0.640 0.323 1.322
O 0.592 -2.204 2.098
N 0.273 -1.110 2.483
H -0.418 -3.654 -2.681
H 0.898 1.315 3.002
H -0.102 3.560 0.284
H -1.149 0.838 -0.737
H 2.278 0.671 2.117
C 0.252 -2.212 -1.249
C -1.641 -1.888 -2.711
C -1.010 -0.150 -1.158
H -2.662 -0.011 -2.512